## Enthalpies of homolysis (computed, gas phase, 298.15 K, some bonds left out, from a machine-learned potential, ±0.5 kcal/mol)

### CC(=O)CC(=O)F

bond	radicals formed	enthalpy of homolysis (kcal/mol)
C-C	[CH3] + O=[C]CC(=O)F	86.3
C-C	C[C]=O + [CH2]C(=O)F	76.9
C-C	[CH2]C(C)=O + O=[C]F	88.0
C-F	CC(=O)C[C]=O + [F]	120.3
C-H	[CH2]C(=O)CC(=O)F + [H]	96.2
C-H	CC(=O)[CH]C(=O)F + [H]	92.4

### C=CCCC(N)(O)C=O

bond	radicals formed	enthalpy of homolysis (kcal/mol)
C-C	[CH]=C + [CH2]CC(N)(O)C=O	99.8
C-C	[CH2]C=C + [CH2]C(N)(O)C=O	75.2
C-C	[CH2]CC=C + N[C](O)C=O	65.0
C-N	C=CCC[C](O)C=O + [NH2]	69.8
C-O	C=CCC[C](N)C=O + [OH]	76.7
C-C	C=CCC[C](N)O + [CH]=O	79.4
C-H	[CH]=CCCC(N)(O)C=O + [H]	111.5
C-H	C=[C]CCC(N)(O)C=O + [H]	107.6
C-H	C=C[CH]CC(N)(O)C=O + [H]	84.9
C-H	C=CC[CH]C(N)(O)C=O + [H]	99.1
N-H	C=CCCC([NH])(O)C=O + [H]	102.3
O-H	C=CCCC(N)([O])C=O + [H]	106.3
C-H	C=CCCC(N)(O)[C]=O + [H]	92.3

### O=C(Br)CC1CC1

bond	radicals formed	enthalpy of homolysis (kcal/mol)
C-Br	O=[C]CC1CC1 + [Br]	70.0
C-C	[CH2]C(=O)Br + [CH]1CC1	94.7
C-H	O=C(Br)[CH]C1CC1 + [H]	88.8
C-H	O=C(Br)C[C]1CC1 + [H]	107.7
C-H	O=C(Br)CC1[CH]C1 + [H]	109.0

### CCCCCCCBr

bond	radicals formed	enthalpy of homolysis (kcal/mol)
C-C	[CH3] + [CH2]CCCCCBr	89.4
C-C	[CH2]C + [CH2]CCCCBr	88.5
C-C	[CH2]CC + [CH2]CCCBr	88.7
C-C	[CH2]CCC + [CH2]CCBr	89.2
C-C	[CH2]CCCC + [CH2]CBr	87.2
C-C	[CH2]CCCCC + [CH2]Br	89.9
C-Br	[CH2]CCCCCC + [Br]	71.6
C-H	[CH2]CCCCCCBr + [H]	101.4
C-H	C[CH]CCCCCBr + [H]	98.7
C-H	CC[CH]CCCCBr + [H]	99.0
C-H	CCC[CH]CCCBr + [H]	99.0
C-H	CCCC[CH]CCBr + [H]	99.4
C-H	CCCCC[CH]CBr + [H]	96.5
C-H	CCCCCC[CH]Br + [H]	98.7

### CC(Cl)CN

bond	radicals formed	enthalpy of homolysis (kcal/mol)
C-C	[CH3] + NC[CH]Cl	89.5
C-Cl	C[CH]CN + [Cl]	86.8
C-C	C[CH]Cl + [CH2]N	81.9
C-N	[CH2]C(C)Cl + [NH2]	86.5
C-H	[CH2]C(Cl)CN + [H]	101.6
C-H	C[C](Cl)CN + [H]	97.1
C-H	CC(Cl)[CH]N + [H]	90.1
N-H	CC(Cl)C[NH] + [H]	100.5

### CCNC(=O)OCC=O

bond	radicals formed	enthalpy of homolysis (kcal/mol)
C-C	[CH3] + [CH2]NC(=O)OCC=O	84.7
C-N	[CH2]C + [NH]C(=O)OCC=O	96.8
C-N	CC[NH] + O=[C]OCC=O	104.0
C-O	CCN[C]=O + [O]CC=O	99.7
C-O	CCNC([O])=O + [CH2]C=O	80.3
C-C	[CH2]OC(=O)NCC + [CH]=O	81.1
C-H	[CH2]CNC(=O)OCC=O + [H]	102.4
C-H	C[CH]NC(=O)OCC=O + [H]	94.9
N-H	CC[N]C(=O)OCC=O + [H]	107.7
C-H	CCNC(=O)O[CH]C=O + [H]	87.4
C-H	CCNC(=O)OC[C]=O + [H]	89.4

### CN(C)CN=CCCl

bond	radicals formed	enthalpy of homolysis (kcal/mol)
C-N	[CH3] + C[N]CN=CCCl	80.9
C-N	C[N]C + [CH2]N=CCCl	69.5
C-N	[CH2]N(C)C + [N]=CCCl	70.5
C-C	[CH]=NCN(C)C + [CH2]Cl	87.1
C-Cl	[CH2]C=NCN(C)C + [Cl]	72.2
C-H	[CH2]N(C)CN=CCCl + [H]	93.7
C-H	CN(C)[CH]N=CCCl + [H]	74.7
C-H	CN(C)CN=[C]CCl + [H]	98.3
C-H	CN(C)CN=C[CH]Cl + [H]	87.1

### O=CC=COCCO

bond	radicals formed	enthalpy of homolysis (kcal/mol)
C-C	[CH]=O + [CH]=COCCO	100.6
C-O	[CH]=CC=O + [O]CCO	104.5
C-O	[O]C=CC=O + [CH2]CO	69.8
C-C	[CH2]OC=CC=O + [CH2]O	87.5
C-O	[CH2]COC=CC=O + [OH]	95.4
C-H	O=[C]C=COCCO + [H]	89.7
C-H	O=C[C]=COCCO + [H]	114.1
C-H	O=CC=[C]OCCO + [H]	110.9
C-H	O=CC=CO[CH]CO + [H]	99.1
C-H	O=CC=COC[CH]O + [H]	95.8
O-H	[O]CCOC=CC=O + [H]	107.1